Computed positions (Å), relaxed molecules. Atoms in the order of the SMILES, hydrogens last

C1: at (-2.95, -0.87, 1.60)
C2: at (-1.95, -0.73, 2.47)
C3: at (-0.60, -0.18, 2.14)
O4: at (-0.41, 0.07, 0.76)
C5: at (-0.30, -1.03, -0.07)
C6: at (0.04, -0.84, -1.34)
N7: at (0.30, 0.43, -1.85)
C8: at (0.67, 0.64, -3.15)
C9: at (0.91, 2.07, -3.54)
O10: at (0.79, -0.28, -3.95)
S11: at (0.66, -1.28, 2.85)
C12: at (2.12, -0.33, 2.41)
H13: at (-2.83, -0.60, 0.56)
H14: at (-3.90, -1.25, 1.92)
H15: at (-2.09, -1.00, 3.51)
H16: at (-0.47, 0.80, 2.60)
H17: at (-0.50, -2.00, 0.35)
H18: at (0.13, -1.65, -2.04)
H19: at (0.21, 1.21, -1.23)
H20: at (0.87, 2.75, -2.69)
H21: at (0.15, 2.37, -4.26)
H22: at (1.88, 2.14, -4.02)
H23: at (2.21, -0.25, 1.33)
H24: at (2.98, -0.86, 2.80)
H25: at (2.08, 0.66, 2.85)

Bonds of each atom but hydrogen, with their lengths:
C1: C2 1.33, H13 1.08, H14 1.07
C2: C1 1.33, C3 1.49, H15 1.08
C3: C2 1.49, O4 1.42, S11 1.82, H16 1.09
O4: C3 1.42, C5 1.38
C5: O4 1.38, C6 1.33, H17 1.08
C6: C5 1.33, N7 1.39, H18 1.07
N7: C6 1.39, C8 1.37, H19 1.00
C8: N7 1.37, C9 1.50, O10 1.23
C9: C8 1.50, H20 1.09, H21 1.09, H22 1.08
O10: C8 1.23
S11: C3 1.82, C12 1.80
C12: S11 1.80, H23 1.09, H24 1.08, H25 1.08

Double bonds: C1=C2, C5=C6, C8=O10

SMILES: C=C[C@H](O/C=C\NC(C)=O)SC

---

C1: at (4.12, -1.36, 0.21)
O2: at (3.41, -2.01, 1.26)
C3: at (2.30, -1.38, 1.67)
N4: at (1.91, -0.28, 1.19)
C5: at (0.68, 0.25, 1.75)
C6: at (-0.38, 0.41, 0.68)
C7: at (-1.69, -0.03, 0.91)
C8: at (-2.67, 0.13, -0.06)
C9: at (-2.38, 0.73, -1.28)
C10: at (-3.44, 0.93, -2.33)
C11: at (-1.07, 1.15, -1.51)
C12: at (-0.08, 1.00, -0.54)
H13: at (4.97, -2.00, 0.00)
H14: at (4.46, -0.38, 0.54)
H15: at (3.49, -1.25, -0.67)
H16: at (1.81, -1.94, 2.46)
H17: at (0.90, 1.24, 2.17)
H18: at (0.28, -0.37, 2.56)
H19: at (-1.94, -0.50, 1.85)
H20: at (-3.68, -0.22, 0.14)
H21: at (-4.27, 0.24, -2.18)
H22: at (-3.04, 0.77, -3.33)
H23: at (-3.84, 1.94, -2.29)
H24: at (-0.81, 1.61, -2.46)
H25: at (0.93, 1.32, -0.74)

Bonds of each atom but hydrogen, with their lengths:
C1: O2 1.42, H13 1.08, H14 1.09, H15 1.09
O2: C1 1.42, C3 1.34
C3: O2 1.34, N4 1.26, H16 1.09
N4: C3 1.26, C5 1.45
C5: N4 1.45, C6 1.51, H17 1.10, H18 1.10
C6: C5 1.51, C7 1.40, C12 1.39
C7: C6 1.40, C8 1.39, H19 1.08
C8: C7 1.39, C9 1.39, H20 1.09
C9: C8 1.39, C10 1.51, C11 1.39
C10: C9 1.51, H21 1.09, H22 1.09, H23 1.09
C11: C9 1.39, C12 1.39, H24 1.09
C12: C6 1.39, C11 1.39, H25 1.08

Double bond: C3=N4
Aromatic bonds: C6:C7, C6:C12, C7:C8, C8:C9, C9:C11, C11:C12

SMILES: CO/C=N/Cc1ccc(C)cc1